Computed proton affinities (gas phase, 298.15 K, ±1.9 kJ/mol)

**C#CCC(O)CCC**

ion formed	atom	proton affinity (kJ/mol)
C#CCC([OH2+])CCC	O	810

**C#CCSCN(C)C**

ion formed	atom	proton affinity (kJ/mol)
C#CCSC[NH+](C)C	N	964

**CSC1CCCCC1F**

ion formed	atom	proton affinity (kJ/mol)
C[SH+]C1CCCCC1F	S	857

**COCCl**

ion formed	atom	proton affinity (kJ/mol)
C[OH+]CCl	O	751

**CC(C)(C)c1ncno1**

ion formed	atom	proton affinity (kJ/mol)
CC(C)(C)c1[nH+]cno1	N	870
CC(C)(C)c1nc[nH+]o1	N	834

**COCC=CC=O**

ion formed	atom	proton affinity (kJ/mol)
COCC=CC=[OH+]	O	867

**COC1CC(=O)N(S)C1**

ion formed	atom	proton affinity (kJ/mol)
COC1CC(=[OH+])N(S)C1	O	902
C[OH+]C1CC(=O)N(S)C1	O	793

**CSCC(N)CC(N)=O**

ion formed	atom	proton affinity (kJ/mol)
CSCC([NH3+])CC(N)=O	N	973

**O=CC1CCN(F)C1**

ion formed	atom	proton affinity (kJ/mol)
O=CC1CC[NH+](F)C1	N	875
[OH+]=CC1CCN(F)C1	O	814

**OCCC1CCC=C1S**

ion formed	atom	proton affinity (kJ/mol)
[OH2+]CCC1CCC=C1S	O	848
OCCC1CCC=C1[SH2+]	S	802

**COc1nnon1**

ion formed	atom	proton affinity (kJ/mol)
COc1nno[nH+]1	N	762
COc1non[nH+]1	N	762
COc1n[nH+]on1	N	719
C[OH+]c1nnon1	O	646